## Reaction enthalpies from bond strengths, computed (isolated molecules, 298.15 K, bond dissociation enthalpies in kcal/mol, ±0.5 kcal/mol)

C=Cc1ccc(C)s1 + Cl → C=CCl + Cc1cccs1; broken C-C in C=Cc1ccc(C)s1 122.0, Cl-H in Cl 103.0; formed C-Cl in C=CCl 94.6, C-H in Cc1cccs1 117.6; ΔH 225.0 - 212.2 = 12.8 kcal/mol